Distorted molecules, computed positions (Å) and forces (kcal/mol/Å, ±0.2). Atoms in the order of the SMILES, hydrogens last

**C=C(C)/C=N/OC(=O)CP(C)C**

Energy above the relaxed shape: 174.9 kcal/mol

atom x y z Fx Fy Fz
C1 -0.590 -1.372 -4.403 18.6 -98.2 486.3
C2 0.114 -0.433 -3.217 -52.9 -123.8 -137.4
C3 0.884 0.712 -3.660 -50.2 45.9 14.2
C4 0.169 -0.926 -1.878 -137.7 -170.2 -197.5
N5 0.690 -0.245 -1.084 62.2 64.1 142.9
O6 0.437 -1.040 0.093 40.7 77.4 37.6
C7 1.000 -0.214 1.058 -157.0 -314.6 137.4
O8 1.689 0.618 1.138 177.8 259.0 -49.1
C9 0.773 -0.977 2.473 -97.3 10.6 -33.4
P10 -0.783 -0.092 3.448 51.8 -34.1 -2.6
C11 -0.021 1.552 3.740 -87.7 -11.4 -75.4
C12 -1.820 0.364 2.075 -15.7 -10.9 -91.2
H13 -1.226 -2.200 -3.855 29.4 38.8 -50.6
H14 -0.526 -0.963 -5.157 9.5 145.9 -319.3
H15 0.575 1.548 -2.974 -6.0 -2.5 -25.3
H16 0.685 0.873 -4.709 -0.2 13.7 -1.9
H17 1.896 0.778 -3.471 55.5 -20.5 6.8
H18 -0.401 -2.063 -1.707 39.3 78.3 -3.8
H19 1.582 -1.066 3.116 42.9 21.4 21.5
H20 0.504 -2.022 2.360 -14.4 -3.0 -9.3
H21 0.840 1.473 4.177 107.4 -13.6 78.1
H22 -0.733 2.154 4.235 -11.4 18.2 15.5
H23 0.269 1.988 2.805 -7.7 10.7 -18.5
H24 -1.323 0.888 1.195 -2.3 0.3 31.2
H25 -2.303 -0.454 1.422 12.3 12.7 39.4
H26 -2.622 1.001 2.410 -7.1 6.1 4.6

Bond to hydrogen, length, relaxed length, force on H away from its neighbour:
C1–H13 1.179 1.082 -66.6
C1–H14 0.860 1.080 350.0
C3–H15 1.125 1.089 -15.6
C3–H16 1.080 1.086 3.9
C3–H17 1.032 1.090 54.4
C4–H18 1.283 1.087 -87.3
C9–H19 1.037 1.088 45.0
C9–H20 1.085 1.088 7.4
C11–H21 0.969 1.090 131.8
C11–H22 1.056 1.090 25.3
C11–H23 1.072 1.089 18.4
C12–H24 1.138 1.091 -25.0
C12–H25 1.153 1.090 -36.5
C12–H26 1.078 1.090 10.3

**O=[N+]([O-])/C=C(/O)CS**

Energy above the relaxed shape: 42.1 kcal/mol

atom x y z Fx Fy Fz
O1 -1.196 -0.949 1.712 -19.7 -27.2 -30.9
N2 -1.512 -1.421 0.620 -50.3 -62.9 4.5
O3 -2.484 -2.668 0.433 88.8 113.5 13.9
C4 -1.000 -0.835 -0.577 -22.5 -26.3 10.3
C5 -0.078 0.145 -0.592 6.1 6.5 0.1
O6 0.269 0.612 -1.797 -2.6 -2.8 2.6
C7 0.584 0.767 0.618 0.2 -0.3 -1.5
S8 2.013 1.809 0.214 -0.4 0.1 0.3
H9 -1.416 -1.251 -1.476 -0.3 -0.8 -0.4
H10 0.975 1.269 -1.665 0.7 0.7 0.2
H11 -0.126 1.417 1.125 -0.6 0.5 0.2
H12 0.866 0.006 1.335 0.6 -0.7 0.6
H13 2.883 0.814 0.007 -0.1 -0.2 0.1

Bond to hydrogen, length, relaxed length, force on H away from its neighbour:
C4–H9 1.074 1.074 0.8
O6–H10 0.973 0.973 1.0
C7–H11 1.088 1.088 0.8
C7–H12 1.083 1.083 1.0
S8–H13 1.338 1.338 0.1

**N#Cc1ccc(C[C@@H](O)[C@H]2CO2)cc1**

Energy above the relaxed shape: 24.0 kcal/mol

atom x y z Fx Fy Fz
N1 4.036 -3.755 1.412 0.0 0.1 0.1
C2 3.274 -2.890 1.298 -0.2 0.7 -0.4
C3 2.325 -1.823 1.153 -1.4 -0.1 1.0
C4 1.147 -1.832 1.902 0.4 -0.5 0.4
C5 0.234 -0.800 1.753 1.4 -0.9 -0.2
C6 0.471 0.249 0.862 -0.2 7.8 -5.2
C7 -0.557 1.328 0.680 -0.9 0.9 0.0
C8 -1.752 0.872 -0.169 0.1 0.1 0.1
O9 -2.766 1.851 -0.157 0.5 0.4 -0.5
C10 -1.321 0.567 -1.584 0.2 -0.1 0.1
C11 -2.230 0.733 -2.710 0.4 -0.2 -0.5
O12 -1.232 1.730 -2.417 0.2 -0.4 0.2
C13 1.655 0.245 0.125 18.0 69.5 -60.1
C14 2.581 -0.778 0.264 3.5 5.4 -6.2
H15 0.960 -2.640 2.594 -0.1 0.0 0.0
H16 -0.675 -0.804 2.342 0.3 0.3 -0.6
H17 -0.950 1.644 1.646 -0.2 -0.1 0.3
H18 -0.110 2.202 0.201 0.3 -1.0 0.4
H19 -2.183 -0.029 0.274 -0.1 0.0 -0.1
H20 -2.474 2.545 -0.761 -0.2 -0.6 0.5
H21 -0.489 -0.120 -1.689 -0.1 0.3 -0.1
H22 -3.246 1.046 -2.521 -0.4 0.2 0.0
H23 -2.048 0.177 -3.621 -0.2 0.2 0.3
H24 1.912 1.295 -0.776 -20.4 -81.7 70.0
H25 3.497 -0.775 -0.309 -0.5 -0.3 0.5

Bond to hydrogen, length, relaxed length, force on H away from its neighbour:
C4–H15 1.080 1.080 0.0
C5–H16 1.083 1.083 -0.6
C7–H17 1.090 1.090 0.3
C7–H18 1.092 1.092 -0.9
C8–H19 1.093 1.093 0.0
O9–H20 0.965 0.965 -0.8
C10–H21 1.084 1.084 -0.3
C11–H22 1.080 1.080 0.4
C11–H23 1.083 1.083 -0.4
C13–H24 1.407 1.083 -109.5
C14–H25 1.080 1.080 -0.7

**CSCO/C=C\c1ccc(F)cc1**

Energy above the relaxed shape: 119.3 kcal/mol

atom x y z Fx Fy Fz
C1 -0.247 -3.468 0.556 -47.8 -148.6 -52.3
S2 -1.649 -3.455 -0.854 63.3 23.6 19.7
C3 -0.654 -2.240 -1.960 21.1 -108.2 -54.8
O4 -0.285 -1.086 -1.363 -64.2 27.9 -12.2
C5 -1.507 -0.216 -1.199 166.9 -102.0 -7.7
C6 -1.263 0.782 -0.503 -52.2 200.2 87.1
C7 -0.244 1.550 0.229 97.1 -68.3 -6.6
C8 -0.375 2.808 0.883 75.6 -212.3 -93.6
C9 0.598 3.328 1.535 117.1 82.9 85.4
C10 1.888 2.826 1.578 -5.4 -109.7 -78.5
F11 2.941 3.297 2.208 -3.8 17.2 9.4
C12 2.155 1.514 0.749 46.9 55.1 76.4
C13 1.121 0.841 0.218 -86.2 123.2 32.1
H14 0.697 -3.956 0.160 -29.2 17.7 9.2
H15 -0.745 -4.143 1.326 21.5 23.5 -18.7
H16 -0.169 -2.535 0.843 14.0 104.3 34.8
H17 -1.369 -2.337 -2.942 40.0 29.1 46.7
H18 0.395 -2.805 -2.257 -62.7 29.0 15.9
H19 -2.256 -0.603 -1.682 -99.0 -34.1 -53.5
H20 -2.142 1.460 -0.492 -3.3 -13.0 -0.5
H21 -1.236 3.104 0.772 -198.0 93.4 -9.0
H22 0.317 4.223 2.044 12.9 15.7 12.8
H23 3.206 1.055 0.803 -37.6 23.7 -3.8
H24 1.161 0.031 -0.366 12.7 -70.4 -38.2

Bond to hydrogen, length, relaxed length, force on H away from its neighbour:
C1–H14 1.134 1.088 -35.1
C1–H15 1.139 1.086 -36.0
C1–H16 0.979 1.086 110.7
C3–H17 1.219 1.092 -63.4
C3–H18 1.228 1.087 -70.8
C5–H19 0.972 1.083 116.5
C6–H20 1.110 1.082 -5.3
C8–H21 0.917 1.082 217.1
C9–H22 1.067 1.079 15.9
C12–H23 1.148 1.080 -44.1
C13–H24 0.999 1.078 79.9